# Computed bond strengths (gas phase, 298.15 K, some bonds left out, ±2 kJ/mol)

## CSCOc1cccc(S)c1

bond: radicals formed | bond dissociation enthalpy (kJ/mol)
C-S: methyl radical, [CH3] + [S]COc1cccc(S)c1 | 310.5
C-S: C[S] + [CH2]Oc1cccc(S)c1 | 297.7
C-O: [CH2]SC + [O]c1cccc(S)c1 | 248.6
C-O: CSC[O] + Sc1c[c]ccc1 | 416.4
C-S: CSCOc1c[c]ccc1 + sulfanyl radical, [SH] | 366.4
C-H: [CH2]SCOc1cccc(S)c1 + hydrogen atom, [H] | 397.4
C-H: CS[CH]Oc1cccc(S)c1 + hydrogen atom, [H] | 389.9
C-H: CSCOc1[c]ccc(S)c1 + hydrogen atom, [H] | 471.5
C-H: CSCOc1c[c]cc(S)c1 + hydrogen atom, [H] | 470.9
C-H: CSCOc1cc[c]c(S)c1 + hydrogen atom, [H] | 478.3
S-H: CSCOc1cccc([S])c1 + hydrogen atom, [H] | 335.1
C-H: CSCOc1[c]c(S)ccc1 + hydrogen atom, [H] | 467.6

## Clc1ccc(C=Cc2ccccc2)cc1

C-Cl: chlorine atom, [Cl] + [c]1ccc(C=Cc2ccccc2)cc1 | 406.9
C-C: Clc1cc[c]cc1 + [CH]=Cc1ccccc1 | 492.6
C-C: [CH]=Cc1ccc(Cl)cc1 + phenyl radical, [c]1ccccc1 | 489.5
C-H: Clc1[c]cc(C=Cc2ccccc2)cc1 + hydrogen atom, [H] | 478.0
C-H: Clc1c[c]c(C=Cc2ccccc2)cc1 + hydrogen atom, [H] | 469.0
C-H: Clc1ccc([C]=Cc2ccccc2)cc1 + hydrogen atom, [H] | 433.6
C-H: Clc1ccc(C=[C]c2ccccc2)cc1 + hydrogen atom, [H] | 433.8
C-H: Clc1ccc(C=Cc2[c]cccc2)cc1 + hydrogen atom, [H] | 468.0
C-H: Clc1ccc(C=Cc2c[c]ccc2)cc1 + hydrogen atom, [H] | 470.9
C-H: Clc1ccc(C=Cc2cc[c]cc2)cc1 + hydrogen atom, [H] | 472.8

## O=C(OCCO)C(O)c1ccccc1

C-O: O=[C]C(O)c1ccccc1 + [O]CCO | 431.4
C-C: [CH2]OC(=O)C(O)c1ccccc1 + [CH2]O | 373.2
C-O: [CH2]COC(=O)C(O)c1ccccc1 + hydroxyl radical, [OH] | 404.7
C-C: O=[C]OCCO + O[CH]c1ccccc1 | 332.7
C-O: O=C([CH]c1ccccc1)OCCO + hydroxyl radical, [OH] | 338.7
C-C: O=C([CH]O)OCCO + phenyl radical, [c]1ccccc1 | 370.9
C-H: O=C(O[CH]CO)C(O)c1ccccc1 + hydrogen atom, [H] | 420.1
C-H: O=C(OC[CH]O)C(O)c1ccccc1 + hydrogen atom, [H] | 389.1
O-H: [O]CCOC(=O)C(O)c1ccccc1 + hydrogen atom, [H] | 451.8
C-H: O=C(OCCO)[C](O)c1ccccc1 + hydrogen atom, [H] | 325.0
O-H: [O]C(C(=O)OCCO)c1ccccc1 + hydrogen atom, [H] | 467.7
C-H: O=C(OCCO)C(O)c1[c]cccc1 + hydrogen atom, [H] | 473.3
C-H: O=C(OCCO)C(O)c1c[c]ccc1 + hydrogen atom, [H] | 471.8
C-H: O=C(OCCO)C(O)c1cc[c]cc1 + hydrogen atom, [H] | 473.5

## CS(=O)CN=C=S

C-S: methyl radical, [CH3] + O=[S]CN=C=S | 235.0
C-S: C[S]=O + [CH2]N=C=S | 177.7
C-N: [CH2]S(C)=O + [N]=C=S | 298.7
C-H: [CH2]S(=O)CN=C=S + hydrogen atom, [H] | 426.9
C-H: CS(=O)[CH]N=C=S + hydrogen atom, [H] | 374.4

## Nc1ccc(-c2cccc(CCl)c2)cc1

C-N: amino radical, [NH2] + ClCc1cccc(-c2cc[c]cc2)c1 | 437.5
C-C: Nc1cc[c]cc1 + ClCc1c[c]ccc1 | 499.9
C-C: Nc1ccc(-c2c[c]ccc2)cc1 + [CH2]Cl | 421.8
C-Cl: [CH2]c1cccc(-c2ccc(N)cc2)c1 + chlorine atom, [Cl] | 300.7
N-H: [NH]c1ccc(-c2cccc(CCl)c2)cc1 + hydrogen atom, [H] | 376.8
C-H: Nc1[c]cc(-c2cccc(CCl)c2)cc1 + hydrogen atom, [H] | 473.7
C-H: Nc1c[c]c(-c2cccc(CCl)c2)cc1 + hydrogen atom, [H] | 469.9
C-H: Nc1ccc(-c2[c]ccc(CCl)c2)cc1 + hydrogen atom, [H] | 471.4
C-H: Nc1ccc(-c2c[c]cc(CCl)c2)cc1 + hydrogen atom, [H] | 471.5
C-H: Nc1ccc(-c2cc[c]c(CCl)c2)cc1 + hydrogen atom, [H] | 474.5
C-H: Nc1ccc(-c2cccc([CH]Cl)c2)cc1 + hydrogen atom, [H] | 361.7
C-H: Nc1ccc(-c2[c]c(CCl)ccc2)cc1 + hydrogen atom, [H] | 472.1

## C#CC1C(=O)NC1[N+](=O)[O-]

C-C: [C]#C + O=C1[CH]C([N+](=O)[O-])N1 | 517.4
C-H: [C]#CC1C(=O)NC1[N+](=O)[O-] + hydrogen atom, [H] | 562.2
C-H: C#C[C]1C(=O)NC1[N+](=O)[O-] + hydrogen atom, [H] | 372.6
C-H: C#CC1[C]([N+](=O)[O-])NC1=O + hydrogen atom, [H] | 402.4
C-N: C#CC1[CH]NC1=O + O=[N+][O-] | 245.4

## NCN1CCC(F)CC1

C-N: amino radical, [NH2] + [CH2]N1CCC(F)CC1 | 337.4
C-N: [CH2]N + FC1CC[N]CC1 | 321.1
C-F: NCN1CC[CH]CC1 + fluorine atom, [F] | 482.8
N-H: [NH]CN1CCC(F)CC1 + hydrogen atom, [H] | 422.2
C-H: N[CH]N1CCC(F)CC1 + hydrogen atom, [H] | 386.3
C-H: NCN1[CH]CC(F)CC1 + hydrogen atom, [H] | 389.3
C-H: NCN1C[CH]C(F)CC1 + hydrogen atom, [H] | 424.2
C-H: NCN1CC[C](F)CC1 + hydrogen atom, [H] | 417.5

## CC(=O)CC(C)(C)c1ccccc1

C-C: methyl radical, [CH3] + CC(C)(C[C]=O)c1ccccc1 | 354.2
C-C: acetyl radical, C[C]=O + [CH2]C(C)(C)c1ccccc1 | 349.9
C-C: [CH2]C(C)=O + C[C](C)c1ccccc1 | 291.3
C-C: C[C](CC(C)=O)c1ccccc1 + methyl radical, [CH3] | 313.9
C-C: C[C](C)CC(C)=O + phenyl radical, [c]1ccccc1 | 407.9
C-H: [CH2]C(=O)CC(C)(C)c1ccccc1 + hydrogen atom, [H] | 400.4
C-H: CC(=O)[CH]C(C)(C)c1ccccc1 + hydrogen atom, [H] | 392.7
C-H: [CH2]C(C)(CC(C)=O)c1ccccc1 + hydrogen atom, [H] | 426.1
C-H: CC(=O)CC(C)(C)c1[c]cccc1 + hydrogen atom, [H] | 464.3
C-H: CC(=O)CC(C)(C)c1c[c]ccc1 + hydrogen atom, [H] | 470.6
C-H: CC(=O)CC(C)(C)c1cc[c]cc1 + hydrogen atom, [H] | 472.8